Isomers, computed (isolated molecules, 298.15 K)

**C8H9BN2O2 (±2 kJ/mol)**

isomer,ΔH relative to the lowest isomer listed (kJ/mol)
COB(O)c1ccc(N)c(C#N)c1,0.0
OB(O)/C=C\C=N\c1ccncc1,60.0

**C15H15NO (±1.1 kJ/mol)**

isomer,ΔH relative to the lowest isomer listed (kJ/mol)
C=C(C)[C@H]1CC[C@@H](c2ccc(C#N)cc2)C1=O,0.0
C=C(C)[C@H]1CC[C@H](c2ccc(C#N)cc2)C1=O,1.6

**C6H8F2N2 (±1.9 kJ/mol)**

isomer,ΔH relative to the lowest isomer listed (kJ/mol)
C[C@H](c1c[nH]cn1)C(F)F,0.0
N#CN1CC[C@H](C(F)F)C1,83.5
CN(/C=C/C#N)CC(F)F,112.1

**C5H7ClN2O2 (±0.8 kJ/mol)**

isomer,ΔH relative to the lowest isomer listed (kJ/mol)
CC(=O)N[C@H]1C(=O)N[C@@H]1Cl,0.0
CC(=O)N[C@H]1C(=O)N[C@H]1Cl,0.1

**C17H25N5S (±1.4 kJ/mol)**

isomer,ΔH relative to the lowest isomer listed (kJ/mol)
C[C@H]1C[C@@H]2CCN[C@]2(C#C[C@H]2CCCS2)[C@H]1[C@@H](C)c1nnn[nH]1,0.0
C[C@H]1C[C@H]2CCN[C@@]2(C#C[C@@H]2CCCS2)[C@H]1[C@H](C)c1nnn[nH]1,17.2
C[C@H]1C[C@H]2CCN[C@@]2(C#C[C@H]2CCCS2)[C@H]1[C@H](C)c1nnn[nH]1,21.2
C[C@H]1C[C@H]2CCN[C@]2(C#C[C@@H]2CCCS2)[C@H]1[C@H](C)c1nnn[nH]1,57.5

**C6H3F6NO3 (±3 kJ/mol)**

isomer,ΔH relative to the lowest isomer listed (kJ/mol)
O=C1NC(=O)[C@H](C(F)(F)F)[C@H]1OC(F)(F)F,0.0
OCc1onc(C(F)(F)F)c1OC(F)(F)F,280.0

**C3H7NO3S2 (±1.7 kJ/mol)**

isomer,ΔH relative to the lowest isomer listed (kJ/mol)
CSN(C(=O)O)[S@](C)=O,0.0
NS(=O)(=O)[C@H]1CSCO1,19.3
O=CCNS(=O)(=O)CS,25.1
C[S@](=O)[C@@H](NS)C(=O)O,25.6
O=[N+]([O-])CSSCCO,231.9
C[S@](=O)CSC[N+](=O)[O-],301.6

**C4H10OSSi (±0.7 kJ/mol)**

isomer,ΔH relative to the lowest isomer listed (kJ/mol)
CSCO/C=C/[SiH3],0.0
CSCO/C=C\[SiH3],2.6